Electron affinities of radicals (computed, gas phase, 298.15 K, ±2 kJ/mol):

radical                           anion                              electron affinity (kJ/mol)
CP(C)[C](O)C(=O)CO                CP(C)[C-](O)C(=O)CO                207
CP(C)C([O])C(=O)CO                CP(C)C([O-])C(=O)CO                270
CP(C)C(O)C(=O)[CH]O               CP(C)C(O)C(=O)[CH-]O               188
CP(C)C(O)C(=O)C[O]                CP(C)C(O)C(=O)C[O-]                268
COC(C[NH])=NCc1ccc(C)cc1          COC(C[NH-])=NCc1ccc(C)cc1          126
COC[N]CC1CC1                      COC[N-]CC1CC1                      129
CCCC=CC([O])=O                    CCCC=CC(=O)[O-]                    325
[CH2]C(=O)c1cccc(C(=O)NCO)c1      [CH2-]C(=O)c1cccc(C(=O)NCO)c1      235
CC(=O)c1cccc(C(=O)[N]CO)c1        CC(=O)c1cccc(C(=O)[N-]CO)c1        336
CC(=O)c1cccc(C(=O)NC[O])c1        CC(=O)c1cccc(C(=O)NC[O-])c1        291
[CH2]C(=O)OC1CCCC1C=O             [CH2-]C(=O)OC1CCCC1C=O             204
CC(=O)OC1CCC[C]1C=O               CC(=O)OC1CCC[C-]1C=O               207
Cc1cc2cccc([O])c2[nH]1            Cc1cc2cccc([O-])c2[nH]1            196
CC#Cc1ccc([CH]C#N)[nH]1           CC#Cc1ccc([CH-]C#N)[nH]1           165
CC#CC1=CC=C(CC#N)[N]1             CC#Cc1ccc(CC#N)[n-]1               254
[CH2]C(=O)Nc1cccc(-c2ccccc2)c1CN  [CH2-]C(=O)Nc1cccc(-c2ccccc2)c1CN  181
CC(=O)[N]c1cccc(-c2ccccc2)c1CN    CC(=O)[N-]c1cccc(-c2ccccc2)c1CN    275